Calculated proton affinities of C=Cc1ncc(C(C)=O)cn1 (isolated molecules, 298.15 K, machine-learned potential, ±2 kJ/mol)

{"ion_formed": "C=Cc1ncc(C(C)=O)c[nH+]1", "atom": "N", "proton_affinity_kj_per_mol": 904}
{"ion_formed": "C=Cc1ncc(C(C)=[OH+])cn1", "atom": "O", "proton_affinity_kj_per_mol": 835}